Distorted molecules: calculated forces (eV/Å, ±0.009) and positions (Å); atoms in the order of the SMILES, hydrogens last

# COC(=O)COC(=N)Cc1ccc(OC)cc1

Energy above the relaxed shape: 2.044 eV

atom,Fx (eV/Å),Fy (eV/Å),Fz (eV/Å),x (Å),y (Å),z (Å)
C1,0.008,-0.006,-0.021,-1.162,-2.192,4.391
O2,-0.004,0.013,-0.004,-1.904,-1.119,3.800
C3,0.036,-0.032,-0.014,-1.463,-0.738,2.596
O4,-0.035,0.023,0.010,-0.533,-1.238,2.022
C5,-0.015,0.008,0.042,-2.352,0.363,2.059
O6,0.011,0.002,-0.024,-1.781,1.017,0.948
C7,0.012,0.009,0.035,-0.709,1.791,1.228
N8,-0.025,-0.013,-0.034,-0.292,1.898,2.421
C9,0.003,-0.016,0.007,-0.181,2.452,-0.012
C10,-0.003,0.010,-0.013,0.307,1.492,-1.073
C11,-0.019,0.039,0.043,0.759,0.217,-0.764
C12,-0.071,0.102,0.109,1.249,-0.635,-1.754
C13,-0.741,1.807,-0.040,1.289,-0.205,-3.076
O14,-0.777,1.143,1.896,1.747,-0.953,-4.117
C15,2.839,-3.621,-8.421,2.141,-2.112,-3.524
C16,-0.045,0.058,0.151,0.830,1.072,-3.401
C17,0.000,0.031,-0.039,0.344,1.904,-2.408
H18,-0.006,-0.004,0.017,-1.630,-2.376,5.350
H19,0.000,-0.002,-0.001,-1.211,-3.076,3.762
H20,0.003,0.004,0.003,-0.123,-1.901,4.518
H21,0.003,-0.009,-0.010,-2.567,1.063,2.864
H22,-0.002,0.002,-0.004,-3.276,-0.084,1.703
H23,0.017,0.011,0.003,0.513,2.512,2.456
H24,-0.007,0.002,-0.002,-0.980,3.068,-0.428
H25,-0.003,0.002,-0.005,0.625,3.124,0.286
H26,0.003,0.004,-0.038,0.710,-0.148,0.254
H27,-0.069,0.129,0.118,1.581,-1.623,-1.476
H28,1.620,0.503,1.846,3.081,-2.183,-3.112
H29,-1.889,-0.967,1.260,1.461,-2.872,-3.380
H30,-0.840,0.762,3.113,2.577,-2.665,-4.747
H31,0.003,-0.006,0.014,0.858,1.387,-4.435
H32,-0.008,0.011,0.004,-0.013,2.890,-2.673

# O=C(/C=C(/O)C1CCC1)COc1ccccc1

Energy above the relaxed shape: 2.297 eV

atom,Fx (eV/Å),Fy (eV/Å),Fz (eV/Å),x (Å),y (Å),z (Å)
O1,-2.348,-3.778,3.909,-1.167,0.206,1.986
C2,2.060,3.981,-4.676,-0.540,0.866,1.276
C3,-1.651,2.156,-0.322,0.797,0.621,0.665
C4,3.985,3.798,-3.941,1.394,-0.562,0.808
O5,-1.649,-4.840,2.591,2.656,-0.604,0.163
C6,-1.108,-3.186,1.919,1.034,-1.696,1.497
C7,-0.286,0.514,-1.016,1.592,-3.135,1.191
C8,-1.964,-0.215,1.199,1.704,-3.385,2.684
C9,2.423,-1.386,0.988,1.621,-1.825,2.895
C10,2.372,1.567,1.187,-1.260,2.174,0.829
O11,0.229,0.251,1.948,-0.824,2.756,-0.403
C12,2.385,4.445,-3.476,-1.216,2.149,-1.511
C13,-3.041,-5.192,2.047,-0.822,2.828,-2.749
C14,0.970,2.186,-0.265,-1.212,2.264,-3.941
C15,-1.570,-2.793,-0.560,-1.998,1.162,-3.960
C16,-0.991,-1.092,-4.031,-2.353,0.526,-2.761
C17,-2.892,-5.080,5.660,-1.957,1.089,-1.622
H18,-0.478,-1.886,1.559,1.170,1.480,-0.034
H19,0.495,3.554,-1.587,2.866,0.169,-0.241
H20,-0.403,-0.142,-0.017,-0.038,-1.709,1.601
H21,0.489,0.335,0.599,0.958,-3.772,0.536
H22,0.196,-0.107,-0.283,2.578,-3.020,0.765
H23,0.236,0.500,-0.267,2.494,-4.013,3.103
H24,0.682,0.364,-0.471,0.755,-3.833,3.089
H25,-0.288,0.064,-0.686,2.653,-1.450,3.008
H26,-1.069,0.250,0.341,1.152,-1.454,3.775
H27,-0.282,-0.887,-1.094,-0.990,2.946,1.629
H28,-1.125,-0.322,-0.222,-2.306,2.043,0.894
H29,2.870,4.167,0.140,-0.253,3.608,-2.611
H30,-0.113,-0.340,-0.200,-0.914,2.808,-4.830
H31,0.465,0.666,0.429,-2.364,0.671,-4.881
H32,0.600,1.045,0.488,-2.952,-0.413,-2.847
H33,0.798,1.401,-1.892,-2.298,0.499,-0.651

# O=C(O)n1ccc(=O)cc1

Energy above the relaxed shape: 0.226 eV

atom,Fx (eV/Å),Fy (eV/Å),Fz (eV/Å),x (Å),y (Å),z (Å)
O1,0.545,1.432,1.232,0.000,2.449,1.458
C2,0.023,-1.574,-0.236,-0.487,1.908,0.530
O3,-0.517,1.095,-0.187,-1.423,2.389,-0.273
N4,-1.235,0.039,-1.725,-0.140,0.588,0.209
C5,1.796,-0.688,1.532,-0.729,-0.085,-0.879
C6,-0.210,-0.204,-0.288,-0.349,-1.331,-1.191
C7,-0.358,2.478,0.958,0.670,-2.065,-0.443
O8,0.709,-2.693,-0.738,1.002,-3.175,-0.712
C9,-1.010,0.839,-0.421,1.256,-1.307,0.672
C10,1.741,-0.837,1.635,0.819,-0.040,0.928
H11,0.204,-0.864,-0.224,-1.610,3.307,0.026
H12,-1.481,1.077,-1.047,-1.427,0.453,-1.404
H13,-0.002,0.084,0.039,-0.805,-1.843,-2.028
H14,0.172,0.145,0.134,1.984,-1.806,1.286
H15,-0.378,-0.329,-0.662,1.230,0.543,1.769

# N#C[C@H](N)Cc1ccc(C(F)(F)F)cc1

Energy above the relaxed shape: 1.940 eV

atom,Fx (eV/Å),Fy (eV/Å),Fz (eV/Å),x (Å),y (Å),z (Å)
N1,-0.454,-1.256,-0.912,1.419,-1.097,-3.195
C2,0.660,2.244,1.007,1.796,-0.299,-2.467
C3,2.837,-5.679,-0.354,2.208,0.857,-1.551
N4,2.295,-0.171,-1.368,2.901,0.151,-0.341
C5,-0.782,2.491,3.033,1.033,1.555,-1.139
C6,1.624,1.720,-5.353,0.015,0.768,-0.237
C7,0.003,-0.170,2.723,-1.009,0.091,-0.930
C8,1.456,-0.195,0.064,-1.921,-0.574,-0.123
C9,0.591,2.882,-1.739,-1.775,-0.715,1.295
C10,-0.824,0.502,-2.644,-2.749,-1.478,2.089
F11,0.029,0.348,0.056,-3.934,-1.627,1.443
F12,-0.683,1.182,2.569,-2.978,-0.946,3.225
F13,1.017,-3.193,0.778,-2.302,-2.662,2.264
C14,1.823,0.828,-3.687,-0.832,0.090,1.917
C15,-1.974,-2.055,5.809,0.153,0.876,1.060
H16,-0.509,-0.183,0.939,2.951,1.434,-2.150
H17,-2.435,1.705,0.480,3.794,-0.417,-0.651
H18,-0.277,0.624,-0.800,2.343,-0.547,0.166
H19,-0.879,0.301,-0.350,0.632,2.005,-2.021
H20,-0.997,-0.676,-0.627,1.487,2.390,-0.508
H21,-0.351,-0.049,-0.441,-1.006,0.084,-1.996
H22,-1.649,-1.070,-0.448,-2.644,-1.091,-0.654
H23,0.156,0.069,1.997,-0.724,0.110,2.942
H24,-0.673,-0.199,-0.732,0.968,1.393,1.601

# COOC(=O)Cc1ccc(C(F)(F)F)cc1

Energy above the relaxed shape: 1.305 eV

atom,Fx (eV/Å),Fy (eV/Å),Fz (eV/Å),x (Å),y (Å),z (Å)
C1,-1.063,-2.920,2.341,2.409,-1.994,2.038
O2,0.184,1.618,0.245,1.888,-3.245,1.508
O3,-0.998,-0.136,-1.919,1.157,-2.811,0.376
C4,1.419,0.061,4.653,-0.174,-2.499,0.615
O5,0.039,0.084,-3.118,-0.584,-2.523,1.784
C6,0.971,-2.511,-1.852,-0.829,-1.987,-0.614
C7,-2.447,-2.805,2.699,-0.780,-0.501,-0.728
C8,0.497,3.496,0.035,-1.584,0.190,0.168
C9,1.208,0.449,-1.136,-1.522,1.594,0.144
C10,-1.471,-1.887,1.625,-0.640,2.273,-0.817
C11,-1.966,0.267,-1.611,-0.529,3.752,-0.771
F12,0.561,0.355,1.466,-0.337,4.171,-2.068
F13,2.102,-0.673,0.081,-1.745,4.348,-0.412
F14,-0.546,0.524,-0.510,0.447,4.152,0.036
C15,-1.714,-1.588,2.102,0.094,1.513,-1.713
C16,2.870,3.331,-3.431,-0.013,0.082,-1.602
H17,-1.111,0.438,0.441,1.628,-1.348,2.334
H18,1.959,0.954,-2.375,3.040,-1.464,1.448
H19,0.115,0.256,0.216,2.938,-2.364,2.910
H20,-0.336,0.351,-0.283,-1.826,-2.409,-0.534
H21,-1.008,1.229,1.456,-0.298,-2.538,-1.503
H22,-0.536,-0.994,0.336,-2.148,-0.210,0.966
H23,0.188,-0.420,-0.262,-2.092,2.223,0.836
H24,1.177,0.669,-1.311,0.680,1.971,-2.429
H25,-0.095,-0.147,0.112,0.590,-0.487,-2.299

# CC(C)[C@H]1C[C@@H]1C(N)=O

Energy above the relaxed shape: 1.255 eV

atom,Fx (eV/Å),Fy (eV/Å),Fz (eV/Å),x (Å),y (Å),z (Å)
C1,-0.001,0.007,0.024,-0.277,1.001,2.446
C2,-0.072,0.026,0.042,0.448,0.273,1.319
C3,0.007,-0.018,-0.025,1.643,1.094,0.852
C4,0.139,-0.032,-0.051,-0.546,-0.063,0.228
C5,0.121,0.081,-0.018,-0.842,0.843,-0.916
C6,-1.569,-0.399,0.079,-0.118,-0.461,-1.165
C7,19.383,2.189,-2.375,-1.044,-1.561,-1.797
N8,-2.065,0.142,0.409,-0.180,-2.383,-2.611
O9,-15.907,-1.859,1.923,-2.101,-1.675,-1.661
H10,0.004,-0.001,0.010,0.396,1.208,3.278
H11,0.000,0.005,-0.004,-0.673,1.952,2.086
H12,0.010,0.001,0.000,-1.114,0.412,2.822
H13,0.009,-0.008,0.005,0.825,-0.675,1.712
H14,-0.006,0.007,0.004,2.193,0.608,0.046
H15,-0.005,0.002,0.006,2.337,1.241,1.678
H16,-0.005,0.002,-0.004,1.332,2.081,0.507
H17,0.003,0.026,0.085,-1.405,-0.629,0.570
H18,-0.019,0.083,-0.003,-1.862,0.883,-1.266
H19,-0.052,0.034,0.028,-0.259,1.744,-1.033
H20,-0.126,-0.240,-0.168,0.934,-0.402,-1.406
H21,-0.123,0.191,0.237,0.819,-2.333,-2.655
H22,0.269,-0.239,-0.205,-0.650,-3.172,-3.014

# CS(=O)(=O)[C@H]1CC[C@H]1S

Energy above the relaxed shape: 6.840 eV

atom,Fx (eV/Å),Fy (eV/Å),Fz (eV/Å),x (Å),y (Å),z (Å)
C1,0.652,6.536,-8.381,2.609,-0.087,0.271
S2,-5.895,-27.623,15.568,1.291,0.339,-1.018
O3,5.032,20.785,-16.243,1.443,1.318,-1.743
O4,2.393,5.464,1.510,0.839,-1.119,-1.593
C5,-4.246,-7.423,-1.199,-0.043,0.745,-0.032
C6,-1.078,-4.368,0.663,-1.369,0.742,-0.805
C7,-4.903,2.980,-2.491,-2.163,-0.042,0.481
C8,6.173,0.447,3.248,-0.888,-0.281,1.049
S9,-0.560,-0.558,-3.684,-0.266,-1.961,1.314
H10,0.770,1.987,1.291,2.834,0.782,0.761
H11,1.413,0.178,-0.565,3.352,-0.431,-0.399
H12,-3.224,-7.777,5.624,2.410,-0.829,0.760
H13,1.401,6.308,3.645,0.132,1.524,0.472
H14,-0.876,1.781,-0.742,-1.737,1.648,-1.131
H15,0.288,1.586,0.858,-1.367,-0.079,-1.605
H16,1.916,-2.240,-1.074,-2.878,0.794,1.038
H17,1.623,1.786,0.386,-2.860,-0.952,0.220
H18,-1.130,-0.468,-1.696,-0.601,0.140,2.104
H19,0.251,0.617,3.281,-0.293,-2.303,-0.238